A distorted molecule: calculated positions (nm), relaxed positions (nm), forces (kJ/mol/nm, ±9) and work on the way back, half of force times distance (kJ/mol); atoms in the order of the SMILES, hydrogens last

**N#CC/C=C/C=C\[C@@H]1CO1**

atom x y z x0 y0 z0 Fx Fy Fz work
N1 -0.2754 -0.1081 -0.4079 -0.2781 -0.1081 -0.4093 -727 466 -1200 1.8
C2 -0.2379 -0.1447 -0.3063 -0.2319 -0.1444 -0.3098 1609 -629 1493 2.1
C3 -0.1691 -0.1915 -0.1807 -0.1714 -0.1900 -0.1843 -444 1626 -1915 5.2
C4 -0.0361 -0.1258 -0.1593 -0.0385 -0.1246 -0.1595 -2092 34 1233 2.4
C5 -0.0107 -0.0573 -0.0486 -0.0102 -0.0549 -0.0487 -1130 857 1648 0.7
C6 0.1178 0.0085 -0.0288 0.1197 0.0060 -0.0259 286 555 2030 2.5
C7 0.1599 0.0779 0.0825 0.1561 0.0768 0.0821 -8455 -2776 -1215 17.8
C8 0.0727 0.1126 0.1998 0.0718 0.1067 0.1988 -2257 -3396 -2953 12.5
C9 0.0939 0.2286 0.2790 0.0923 0.2302 0.2753 -2542 2041 307 3.1
O10 0.1364 0.1059 0.3201 0.1401 0.1058 0.3253 1658 -1323 2699 10.2
H11 -0.2432 -0.1725 -0.1082 -0.2403 -0.1686 -0.1028 -317 152 1422 3.7
H12 -0.1570 -0.2939 -0.1926 -0.1604 -0.2984 -0.1905 119 -1956 -79 4.1
H13 0.0343 -0.1351 -0.2338 0.0367 -0.1361 -0.2368 1402 -209 -1518 4.1
H14 -0.0963 -0.0484 0.0308 -0.0871 -0.0436 0.0268 1810 -98 -1457 11.0
H15 0.1928 -0.0060 -0.1043 0.1928 -0.0079 -0.1046 78 -147 -367 0.2
H16 0.2486 0.1072 0.0840 0.2567 0.1166 0.0874 7314 2586 269 42.2
H17 -0.0279 0.0550 0.2004 -0.0266 0.0618 0.2029 1470 1357 -54 5.5
H18 0.0065 0.2764 0.3284 0.0092 0.2729 0.3300 775 -465 -112 1.8
H19 0.1650 0.2930 0.2399 0.1694 0.2993 0.2433 1444 1327 -230 7.0

Sum of the work: 137.8 kJ/mol. Energy above the relaxed shape: 130.5 kJ/mol